Computed conformers (isolated molecules, atoms numbered as in the SMILES, hydrogens last, from a machine-learned potential, ±0.004 eV)

**C=Cn1cnc([C@](N)(CO)[C@@](O)(C#CC)/C=N\O)n1**

conformer,shape,relative energy (eV)
1,C1-C2-N3-C4 179°; N5-C6-C7-N8 -18°; C6-C7-N8-H24 156°; C6-C7-C9-O10 64°; C7-C9-O10-H28 42°; hydrogen bond O10-H···N8 2.14 Å; hydrogen bond O12-H···O18 1.92 Å,0.000
2,C1-C2-N3-C4 -1°; N5-C6-C7-N8 138°; C6-C7-N8-H24 164°; C6-C7-C9-O10 -65°; C7-C9-O10-H28 66°; hydrogen bond O10-H···N5 2.03 Å; hydrogen bond O12-H···O10 1.89 Å,0.065
3,C1-C2-N3-C4 180°; N5-C6-C7-N8 162°; C6-C7-N8-H24 38°; C6-C7-C9-O10 61°; C7-C9-O10-H28 -82°; hydrogen bond O12-H···N8 1.98 Å; hydrogen bond O18-H···O12 1.75 Å,0.066
4,C1-C2-N3-C4 -5°; N5-C6-C7-N8 144°; C6-C7-N8-H24 51°; C6-C7-C9-O10 57°; C7-C9-O10-H28 -77°; hydrogen bond O10-H···N5 2.28 Å; hydrogen bond O12-H···O18 1.97 Å,0.143
5,C1-C2-N3-C4 -179°; N5-C6-C7-N8 -12°; C6-C7-N8-H24 -145°; C6-C7-C9-O10 162°; C7-C9-O10-H28 89°; hydrogen bond N8-H···O10 2.25 Å; hydrogen bond O10-H···O18 1.91 Å; hydrogen bond O12-H···N8 2.15 Å,0.158

**N#C[C@H]1C[C@@H](Cc2ccccc2)C(=O)O1**

conformer,shape,relative energy (eV)
1,C4-C5-C6-C7 -61°; C5-C6-C7-C8 105°,0.000
2,C4-C5-C6-C7 50°; C5-C6-C7-C8 83°,0.011
3,C4-C5-C6-C7 -64°; C5-C6-C7-C8 -77°,0.023
4,C4-C5-C6-C7 53°; C5-C6-C7-C8 -99°,0.028
5,C4-C5-C6-C7 -155°; C5-C6-C7-C8 -86°,0.108

**CC#CC(=O)C(=O)CO**

conformer,shape,relative energy (eV)
1,C3-C4-C6-O7 -1°; C4-C6-C8-O9 -179°; C6-C8-O9-H15 -1°; hydrogen bond O9-H···O7 2.07 Å,0.000
2,C3-C4-C6-O7 -1°; C4-C6-C8-O9 -180°; C6-C8-O9-H15 -1°; hydrogen bond O9-H···O7 2.07 Å,0.000

**C=CN(C)N(CC)c1c[nH]nc1C(=O)OC**

conformer,shape,relative energy (eV)
1,C1-C2-N3-C4 -12°; C2-N3-N5-C6 98°; N3-N5-C6-C7 -66°; N3-N5-C8-C9 -6°; N11-C12-C13-O14 173°,0.000
2,C1-C2-N3-C4 -10°; C2-N3-N5-C6 -74°; N3-N5-C6-C7 -71°; N3-N5-C8-C9 -11°; N11-C12-C13-O14 174°,0.010
3,C1-C2-N3-C4 6°; C2-N3-N5-C6 -54°; N3-N5-C6-C7 -53°; N3-N5-C8-C9 -132°; N11-C12-C13-O14 -152°,0.034
4,C1-C2-N3-C4 156°; C2-N3-N5-C6 -75°; N3-N5-C6-C7 -75°; N3-N5-C8-C9 -12°; N11-C12-C13-O14 174°,0.067